A distorted molecule, computed positions (Å) and forces (kJ/mol/Å, ±0.9). Atoms in the order of the SMILES, hydrogens last

C=C(C)CNC(=O)[C@@H](N)B(O)O:

Energy above the relaxed shape: 22.0 kJ/mol

atom x y z Fx Fy Fz
C1 -1.931 0.196 2.455 -0.4 1.6 1.7
C2 -1.762 -0.650 1.439 -1.6 -1.2 0.5
C3 -2.771 -0.824 0.344 -0.2 0.8 1.2
C4 -0.513 -1.484 1.336 0.5 -1.3 -2.2
N5 0.298 -1.122 0.186 5.9 6.5 3.8
C6 1.198 -0.131 0.244 -7.8 -12.0 -13.3
O7 1.484 0.477 1.277 4.5 23.2 0.4
C8 1.863 0.231 -1.072 2.6 2.3 12.4
N9 1.419 -0.602 -2.188 -1.1 0.6 0.3
B10 1.672 1.795 -1.321 -4.9 -27.0 -123.9
O11 1.671 2.729 -0.389 18.5 -117.8 408.9
O12 1.528 2.204 -2.614 -3.0 -25.9 -52.8
H13 -1.172 0.309 3.217 -0.9 0.1 -1.0
H14 -2.824 0.801 2.539 1.1 -0.8 0.1
H15 -3.621 -0.160 0.482 0.3 -0.5 -0.1
H16 -3.137 -1.853 0.316 0.5 -0.3 -0.4
H17 -2.327 -0.612 -0.630 0.0 0.4 -1.3
H18 -0.769 -2.541 1.241 0.2 1.4 0.5
H19 0.101 -1.352 2.224 -0.2 0.0 0.7
H20 0.110 -1.471 -0.742 0.3 -0.1 -0.7
H21 2.936 0.119 -0.871 -0.5 0.0 -0.1
H22 2.094 -1.321 -2.404 -0.4 1.4 0.9
H23 1.300 -0.039 -3.018 -0.1 1.8 0.1
H24 1.715 2.195 0.537 -14.3 153.6 -240.4
H25 1.433 3.157 -2.675 1.0 -7.0 4.7